Bond dissociation enthalpy by substituent, calculated (isolated molecules, 298.15 K, ±0.5 kcal/mol)

substituent: molecule | product | bond dissociation enthalpy (kcal/mol)
- H: NC1CNCCO1 | NC1CN[CH]CO1 + [H] | 92.9
- cyclopropyl: NC1CN(C2CC2)CCO1 | NC1CN(C2CC2)[CH]CO1 + [H] | 93.5
- formyl: NC1CN(C=O)CCO1 | NC1CN(C=O)[CH]CO1 + [H] | 94.6
- trifluoromethyl: NC1CN(C(F)(F)F)CCO1 | NC1CN(C(F)(F)F)[CH]CO1 + [H] | 96.3
- acetoxy: CC(=O)ON1CCOC(N)C1 | CC(=O)ON1[CH]COC(N)C1 + [H] | 96.5
- mercapto: NC1CN(S)CCO1 | NC1CN(S)[CH]CO1 + [H] | 96.7
- methylsulfonyl: CS(=O)(=O)N1CCOC(N)C1 | CS(=O)(=O)N1[CH]COC(N)C1 + [H] | 97.0
- fluoro: NC1CN(F)CCO1 | NC1CN(F)[CH]CO1 + [H] | 97.3